Bond dissociation enthalpies (calculated, isolated molecules, 298.15 K, machine-learned potential, ±0.5 kcal/mol)

NCOC(=O)c1ccccc1

bond: radicals formed; bond dissociation enthalpy (kcal/mol)
- C-N: amino radical, [NH2] + [CH2]OC(=O)c1ccccc1; 90.4
- C-O: [CH2]N + [O]C(=O)c1ccccc1; 87.2
- C-O: NC[O] + O=[C]c1ccccc1; 99.6
- C-C: NCO[C]=O + phenyl radical, [c]1ccccc1; 106.2
- N-H: [NH]COC(=O)c1ccccc1 + hydrogen atom, [H]; 103.4
- C-H: N[CH]OC(=O)c1ccccc1 + hydrogen atom, [H]; 96.8
- C-H: NCOC(=O)c1[c]cccc1 + hydrogen atom, [H]; 113.6
- C-H: NCOC(=O)c1c[c]ccc1 + hydrogen atom, [H]; 111.4
- C-H: NCOC(=O)c1cc[c]cc1 + hydrogen atom, [H]; 112.8

CC(=O)Nc1cnc([N+](=O)[O-])nc1

- C-C: methyl radical, [CH3] + O=[C]Nc1cnc([N+](=O)[O-])nc1; 90.2
- C-N: acetyl radical, C[C]=O + [NH]c1cnc([N+](=O)[O-])nc1; 85.3
- C-N: CC([NH])=O + O=[N+]([O-])c1nc[c]cn1; 111.9
- C-H: [CH2]C(=O)Nc1cnc([N+](=O)[O-])nc1 + hydrogen atom, [H]; 97.8
- N-H: CC(=O)[N]c1cnc([N+](=O)[O-])nc1 + hydrogen atom, [H]; 99.4
- C-H: CC(=O)Nc1[c]nc([N+](=O)[O-])nc1 + hydrogen atom, [H]; 106.7
- C-N: CC(=O)Nc1cn[c]nc1 + O=[N+][O-]; 64.8

COCNc1cccc(S)c1

- C-O: methyl radical, [CH3] + [O]CNc1cccc(S)c1; 84.8
- C-O: methoxy radical, C[O] + [CH2]Nc1cccc(S)c1; 81.0
- C-N: [CH2]OC + [NH]c1cccc(S)c1; 74.6
- C-N: COC[NH] + Sc1c[c]ccc1; 102.0
- C-S: COCNc1c[c]ccc1 + sulfanyl radical, [SH]; 87.9
- C-H: [CH2]OCNc1cccc(S)c1 + hydrogen atom, [H]; 96.9
- C-H: CO[CH]Nc1cccc(S)c1 + hydrogen atom, [H]; 93.6
- N-H: COC[N]c1cccc(S)c1 + hydrogen atom, [H]; 90.9
- C-H: COCNc1[c]ccc(S)c1 + hydrogen atom, [H]; 113.7
- C-H: COCNc1c[c]cc(S)c1 + hydrogen atom, [H]; 112.5
- C-H: COCNc1cc[c]c(S)c1 + hydrogen atom, [H]; 114.0
- S-H: COCNc1cccc([S])c1 + hydrogen atom, [H]; 80.3
- C-H: COCNc1[c]c(S)ccc1 + hydrogen atom, [H]; 113.9

CCC=CC[N+](=O)[O-]

- C-C: methyl radical, [CH3] + [CH2]C=CC[N+](=O)[O-]; 75.5
- C-C: ethyl radical, [CH2]C + [CH]=CC[N+](=O)[O-]; 101.7
- C-C: [CH]=CCC + [CH2][N+](=O)[O-]; 101.7
- C-H: [CH2]CC=CC[N+](=O)[O-] + hydrogen atom, [H]; 101.8
- C-H: C[CH]C=CC[N+](=O)[O-] + hydrogen atom, [H]; 84.9
- C-H: CC[C]=CC[N+](=O)[O-] + hydrogen atom, [H]; 108.4
- C-H: CCC=[C]C[N+](=O)[O-] + hydrogen atom, [H]; 111.0
- C-H: CCC=C[CH][N+](=O)[O-] + hydrogen atom, [H]; 83.3
- C-N: [CH2]C=CCC + O=[N+][O-]; 46.7